Calculated positions (Å), a molecule relaxed and distorted. Atoms in the order of the SMILES, hydrogens last

# CO[C@H]1CC[C@@H]([S@](C)=O)C1=O

207.3 kJ/mol higher:
atom x y z
C1 1.388 0.062 2.303
O2 1.874 -0.519 1.236
C3 1.417 0.803 0.053
C4 1.773 0.298 -1.330
C5 0.665 -0.722 -1.638
C6 -0.608 -0.085 -1.068
S7 -1.694 -1.352 -0.335
C8 -3.104 -0.298 0.012
O9 -1.105 -1.725 0.972
C10 -0.108 0.923 -0.028
O11 -0.795 1.700 0.587
H12 0.307 0.010 2.428
H13 1.748 1.048 2.609
H14 1.856 -0.703 2.915
H15 1.864 1.762 0.335
H16 2.768 -0.140 -1.346
H17 1.743 1.126 -2.041
H18 0.877 -1.648 -1.105
H19 0.575 -0.945 -2.699
H20 -1.198 0.441 -1.820
H21 -3.511 0.077 -0.927
H22 -3.833 -0.935 0.505
H23 -2.794 0.518 0.659

Relaxed:
atom x y z
C1 1.388 0.062 2.303
O2 1.769 -0.214 0.963
C3 1.417 0.803 0.053
C4 1.773 0.298 -1.330
C5 0.665 -0.722 -1.638
C6 -0.608 -0.085 -1.068
S7 -1.694 -1.352 -0.335
C8 -3.104 -0.298 0.012
O9 -1.105 -1.725 0.972
C10 -0.108 0.923 -0.028
O11 -0.795 1.700 0.587
H12 0.307 0.010 2.428
H13 1.748 1.048 2.609
H14 1.856 -0.703 2.915
H15 1.864 1.762 0.335
H16 2.768 -0.140 -1.346
H17 1.743 1.126 -2.041
H18 0.877 -1.648 -1.105
H19 0.575 -0.945 -2.699
H20 -1.198 0.441 -1.820
H21 -3.511 0.077 -0.927
H22 -3.833 -0.935 0.505
H23 -2.794 0.518 0.659